Bond strengths, computed (gas phase, 298.15 K, ±0.02 eV):

NCNNCc1ccc(N=Cc2ccc3nccnc3c2)cc1Br

bond: radicals formed | bond dissociation enthalpy (eV)
C-N: amino radical, [NH2] + [CH2]NNCc1ccc(N=Cc2ccc3nccnc3c2)cc1Br | 3.605
C-N: [CH2]N + [NH]NCc1ccc(N=Cc2ccc3nccnc3c2)cc1Br | 2.731
N-N: [NH]CN + [NH]Cc1ccc(N=Cc2ccc3nccnc3c2)cc1Br | 2.823
C-N: [NH]NCN + [CH2]c1ccc(N=Cc2ccc3nccnc3c2)cc1Br | 2.319
C-C: [CH2]NNCN + Brc1[c]ccc(N=Cc2ccc3nccnc3c2)c1 | 4.314
C-N: NCNNCc1cc[c]cc1Br + [N]=Cc1ccc2nccnc2c1 | 4.070
C-C: [CH]=Nc1ccc(CNNCN)c(Br)c1 + [c]1ccc2nccnc2c1 | 4.705
C-Br: NCNNCc1[c]cc(N=Cc2ccc3nccnc3c2)cc1 + bromine atom, [Br] | 3.585
N-H: [NH]CNNCc1ccc(N=Cc2ccc3nccnc3c2)cc1Br + hydrogen atom, [H] | 4.345
C-H: N[CH]NNCc1ccc(N=Cc2ccc3nccnc3c2)cc1Br + hydrogen atom, [H] | 4.043
N-H: NC[N]NCc1ccc(N=Cc2ccc3nccnc3c2)cc1Br + hydrogen atom, [H] | 3.482
N-H: NCN[N]Cc1ccc(N=Cc2ccc3nccnc3c2)cc1Br + hydrogen atom, [H] | 3.422
C-H: NCNN[CH]c1ccc(N=Cc2ccc3nccnc3c2)cc1Br + hydrogen atom, [H] | 3.814
C-H: NCNNCc1[c]cc(N=Cc2ccc3nccnc3c2)cc1Br + hydrogen atom, [H] | 4.889
C-H: NCNNCc1c[c]c(N=Cc2ccc3nccnc3c2)cc1Br + hydrogen atom, [H] | 4.906
C-H: NCNNCc1ccc(N=[C]c2ccc3nccnc3c2)cc1Br + hydrogen atom, [H] | 4.289
C-H: NCNNCc1ccc(N=Cc2[c]cc3nccnc3c2)cc1Br + hydrogen atom, [H] | 4.981
C-H: NCNNCc1ccc(N=Cc2c[c]c3nccnc3c2)cc1Br + hydrogen atom, [H] | 4.976
C-H: NCNNCc1ccc(N=Cc2ccc3n[c]cnc3c2)cc1Br + hydrogen atom, [H] | 4.620
C-H: NCNNCc1ccc(N=Cc2ccc3nc[c]nc3c2)cc1Br + hydrogen atom, [H] | 4.623
C-H: NCNNCc1ccc(N=Cc2[c]c3nccnc3cc2)cc1Br + hydrogen atom, [H] | 4.997
C-H: NCNNCc1ccc(N=Cc2ccc3nccnc3c2)[c]c1Br + hydrogen atom, [H] | 4.939

C=C(C)C(Cl)CCCN

C-C: C=[C]C(Cl)CCCN + methyl radical, [CH3] | 4.397
C-C: C=[C]C + NCCC[CH]Cl | 4.188
C-Cl: C=C(C)[CH]CCCN + chlorine atom, [Cl] | 3.126
C-C: C=C(C)[CH]Cl + [CH2]CCN | 3.298
C-C: [CH2]C(Cl)C(=C)C + [CH2]CN | 3.897
C-C: [CH2]CC(Cl)C(=C)C + [CH2]N | 3.562
C-N: [CH2]CCC(Cl)C(=C)C + amino radical, [NH2] | 3.711
C-H: [CH]=C(C)C(Cl)CCCN + hydrogen atom, [H] | 4.865
C-H: [CH2]C(=C)C(Cl)CCCN + hydrogen atom, [H] | 3.896
C-H: C=C(C)[C](Cl)CCCN + hydrogen atom, [H] | 3.699
C-H: C=C(C)C(Cl)[CH]CCN + hydrogen atom, [H] | 4.278
C-H: C=C(C)C(Cl)C[CH]CN + hydrogen atom, [H] | 4.298
C-H: C=C(C)C(Cl)CC[CH]N + hydrogen atom, [H] | 3.982
N-H: C=C(C)C(Cl)CCC[NH] + hydrogen atom, [H] | 4.297

CC(=O)OC1CCCCC1C

C-C: methyl radical, [CH3] + CC1CCCCC1O[C]=O | 4.054
C-O: acetyl radical, C[C]=O + CC1CCCCC1[O] | 4.369
C-O: CC([O])=O + CC1[CH]CCCC1 | 3.953
C-C: CC(=O)OC1[CH]CCCC1 + methyl radical, [CH3] | 3.916
C-H: [CH2]C(=O)OC1CCCCC1C + hydrogen atom, [H] | 4.270
C-H: CC(=O)O[C]1CCCCC1C + hydrogen atom, [H] | 4.335
C-H: CC(=O)OC1[CH]CCCC1C + hydrogen atom, [H] | 4.355
C-H: CC(=O)OC1C[CH]CCC1C + hydrogen atom, [H] | 4.301
C-H: CC(=O)OC1CC[CH]CC1C + hydrogen atom, [H] | 4.304
C-H: CC(=O)OC1CCC[CH]C1C + hydrogen atom, [H] | 4.303
C-H: C[C]1CCCCC1OC(C)=O + hydrogen atom, [H] | 4.260
C-H: [CH2]C1CCCCC1OC(C)=O + hydrogen atom, [H] | 4.423

Cc1cc(S(C)(=O)=O)on1

C-C: methyl radical, [CH3] + CS(=O)(=O)c1c[c]no1 | 4.821
C-S: Cc1c[c]on1 + C[S](=O)=O | 3.560
C-S: Cc1cc([S](=O)=O)on1 + methyl radical, [CH3] | 3.218
C-H: [CH2]c1cc(S(C)(=O)=O)on1 + hydrogen atom, [H] | 4.071
C-H: Cc1[c]c(S(C)(=O)=O)on1 + hydrogen atom, [H] | 5.319
C-H: [CH2]S(=O)(=O)c1cc(C)no1 + hydrogen atom, [H] | 4.541

O=C=Cc1ccccc1

C-C: [CH]=C=O + phenyl radical, [c]1ccccc1 | 4.686
C-H: O=C=[C]c1ccccc1 + hydrogen atom, [H] | 4.173
C-H: O=C=Cc1[c]cccc1 + hydrogen atom, [H] | 4.905
C-H: O=C=Cc1c[c]ccc1 + hydrogen atom, [H] | 4.882
C-H: O=C=Cc1cc[c]cc1 + hydrogen atom, [H] | 4.913

CN(C)CN=CCS

C-N: methyl radical, [CH3] + C[N]CN=CCS | 3.507
C-N: C[N]C + [CH2]N=CCS | 3.018
C-N: [CH2]N(C)C + [N]=CCS | 3.033
C-C: [CH]=NCN(C)C + [CH2]S | 3.633
C-S: [CH2]C=NCN(C)C + sulfanyl radical, [SH] | 2.776
C-H: [CH2]N(C)CN=CCS + hydrogen atom, [H] | 4.048
C-H: CN(C)[CH]N=CCS + hydrogen atom, [H] | 3.312
C-H: CN(C)CN=[C]CS + hydrogen atom, [H] | 4.185
C-H: CN(C)CN=C[CH]S + hydrogen atom, [H] | 3.715
S-H: CN(C)CN=CC[S] + hydrogen atom, [H] | 3.801

C=CC(O)(CC(F)(F)F)OC

C-C: vinyl radical, [CH]=C + CO[C](O)CC(F)(F)F | 4.227
C-O: C=C[C](CC(F)(F)F)OC + hydroxyl radical, [OH] | 3.623
C-C: C=C[C](O)OC + [CH2]C(F)(F)F | 3.276
C-C: [CH2]C(O)(C=C)OC + F[C](F)F | 4.332
C-F: C=CC(O)(C[C](F)F)OC + fluorine atom, [F] | 5.471
C-O: C=C[C](O)CC(F)(F)F + methoxy radical, C[O] | 3.171
C-O: C=CC([O])(O)CC(F)(F)F + methyl radical, [CH3] | 3.715
C-H: [CH]=CC(O)(CC(F)(F)F)OC + hydrogen atom, [H] | 4.840
C-H: C=[C]C(O)(CC(F)(F)F)OC + hydrogen atom, [H] | 4.814
O-H: C=CC([O])(CC(F)(F)F)OC + hydrogen atom, [H] | 4.720
C-H: C=CC(O)([CH]C(F)(F)F)OC + hydrogen atom, [H] | 4.508
C-H: [CH2]OC(O)(C=C)CC(F)(F)F + hydrogen atom, [H] | 4.225

CC(C)c1ccnc(Cl)n1

C-C: methyl radical, [CH3] + C[CH]c1ccnc(Cl)n1 | 3.362
C-C: isopropyl radical, C[CH]C + Clc1n[c]ccn1 | 4.322
C-Cl: CC(C)c1ccn[c]n1 + chlorine atom, [Cl] | 4.053
C-H: [CH2]C(C)c1ccnc(Cl)n1 + hydrogen atom, [H] | 4.438
C-H: C[C](C)c1ccnc(Cl)n1 + hydrogen atom, [H] | 3.735
C-H: CC(C)c1[c]cnc(Cl)n1 + hydrogen atom, [H] | 4.992
C-H: CC(C)c1c[c]nc(Cl)n1 + hydrogen atom, [H] | 4.659